# Calculated geometry (gas phase, Å, at the energy minimum)

19
C6H8F4O
H -0.86 2.68 0.62
F -2.19 0.54 0.93
F -0.02 -3.17 0.74
C -0.08 -0.98 -0.12
H 0.73 2.01 0.99
C -0.06 1.37 -0.92
C 0.63 -2.31 -0.03
H 1.68 0.14 -0.57
H -0.90 0.90 2.41
H -1.04 1.27 -1.39
O -0.22 -0.53 1.22
H -1.07 -1.18 -0.54
C -0.87 0.69 1.35
C 0.67 0.03 -0.97
C -0.24 1.79 0.54
H 0.49 2.12 -1.47
H 0.74 -0.34 -1.99
F 0.73 -2.85 -1.25
F 1.87 -2.18 0.46
SMILES: F[C@@H]1CCC[C@@H](C(F)(F)F)O1